Relaxed molecules, calculated positions (Å). Atoms in the order of the SMILES, hydrogens last

# C=C[C@@H]1C(=O)N[C@H]1C=O

Bonds of each atom but hydrogen, with their lengths:
C1: C2 1.33, H10 1.08, H11 1.09
C2: C1 1.33, C3 1.49, H12 1.08
C3: C2 1.49, C4 1.55, C7 1.57, H13 1.09
C4: C3 1.55, O5 1.20, N6 1.37
O5: C4 1.20
N6: C4 1.37, C7 1.45, H14 1.01
C7: C3 1.57, N6 1.45, C8 1.51, H15 1.09
C8: C7 1.51, O9 1.20, H16 1.10
O9: C8 1.20

Double bonds: C1=C2, C4=O5, C8=O9

{"atoms": ["C", "C", "C", "C", "O", "N", "C", "C", "O", "H", "H", "H", "H", "H", "H", "H"],
 "positions": [[0.39, 1.36, 2.3], [-0.32, 0.62, 1.46], [0.04, 0.42, 0.03], [-1.06, 0.72, -1.02], [-1.62, 1.71, -1.39], [-1.15, -0.6, -1.38], [-0.06, -1.04, -0.53], [1.18, -1.5, -1.26], [1.25, -1.58, -2.46], [0.08, 1.5, 3.33], [1.3, 1.86, 1.98], [-1.23, 0.14, 1.79], [0.98, 0.91, -0.22], [-1.47, -0.99, -2.25], [-0.34, -1.78, 0.22], [2.03, -1.75, -0.61]]}

# COC(=O)/C=N/N

Bonds of each atom but hydrogen, with their lengths:
C1: O2 1.43, H8 1.09, H9 1.09, H10 1.09
O2: C1 1.43, C3 1.33
C3: O2 1.33, O4 1.21, C5 1.48
O4: C3 1.21
C5: C3 1.48, N6 1.28, H11 1.09
N6: C5 1.28, N7 1.36
N7: N6 1.36, H12 1.00, H13 1.01

Double bonds: C3=O4, C5=N6

{"atoms": ["C", "O", "C", "O", "C", "N", "N", "H", "H", "H", "H", "H", "H"],
 "positions": [[-1.19, -0.51, 2.21], [-0.29, -0.11, 1.18], [-0.7, -0.42, -0.05], [-1.74, -0.98, -0.3], [0.24, -0.01, -1.12], [1.33, 0.6, -0.85], [2.15, 0.89, -1.89], [-1.32, -1.59, 2.21], [-2.16, -0.04, 2.07], [-0.73, -0.19, 3.14], [-0.07, -0.26, -2.13], [1.71, 0.97, -2.79], [2.76, 1.66, -1.67]]}

# C=C[C@@H](CC#N)N/C=C\[SiH3]

Bonds of each atom but hydrogen, with their lengths:
C1: C2 1.32, H11 1.09, H12 1.08
C2: C1 1.32, C3 1.50, H13 1.09
C3: C2 1.50, C4 1.54, N7 1.46, H14 1.09
C4: C3 1.54, C5 1.47, H15 1.08, H16 1.09
C5: C4 1.47, N6 1.15
N6: C5 1.15
N7: C3 1.46, C8 1.38, H17 1.01
C8: N7 1.38, C9 1.35, H18 1.08
C9: C8 1.35, Si10 1.84, H19 1.09
Si10: C9 1.84, H20 1.48, H21 1.48, H22 1.48

Double bonds: C1=C2, C8=C9
Triple bond: C5#N6

{"atoms": ["C", "C", "C", "C", "C", "N", "N", "C", "C", "Si", "H", "H", "H", "H", "H", "H", "H", "H", "H", "H", "H", "H"],
 "positions": [[1.66, 2.38, -0.46], [1.2, 1.18, -0.78], [-0.26, 0.87, -0.93], [-0.59, 0.4, -2.36], [0.06, -0.88, -2.66], [0.58, -1.89, -2.84], [-0.73, -0.14, 0.01], [-0.84, 0.23, 1.34], [-0.74, -0.58, 2.41], [-0.31, -2.37, 2.37], [0.99, 3.22, -0.29], [2.72, 2.57, -0.34], [1.89, 0.35, -0.94], [-0.83, 1.78, -0.75], [-0.26, 1.14, -3.08], [-1.67, 0.27, -2.45], [-0.32, -1.05, -0.14], [-1.07, 1.28, 1.47], [-0.93, -0.11, 3.37], [0.4, -2.69, 1.11], [-1.5, -3.24, 2.44], [0.57, -2.71, 3.51]]}

# Cc1ccc([C@@H]2CCOC2=O)cc1

Bonds of each atom but hydrogen, with their lengths:
C1: C2 1.50, H14 1.09, H15 1.09, H16 1.08
C2: C1 1.50, C3 1.40, C13 1.39
C3: C2 1.40, C4 1.38, H17 1.08
C4: C3 1.38, C5 1.40, H18 1.07
C5: C4 1.40, C6 1.50, C12 1.40
C6: C5 1.50, C7 1.53, C10 1.52, H19 1.10
C7: C6 1.53, C8 1.52, H20 1.09, H21 1.09
C8: C7 1.52, O9 1.44, H22 1.10, H23 1.08
O9: C8 1.44, C10 1.36
C10: C6 1.52, O9 1.36, O11 1.20
O11: C10 1.20
C12: C5 1.40, C13 1.39, H24 1.08
C13: C2 1.39, C12 1.39, H25 1.09

Double bond: C10=O11
Aromatic bonds: C2:C3, C2:C13, C3:C4, C4:C5, C5:C12, C12:C13

{"atoms": ["C", "C", "C", "C", "C", "C", "C", "C", "O", "C", "O", "C", "C", "H", "H", "H", "H", "H", "H", "H", "H", "H", "H", "H", "H"],
 "positions": [[-2.13, -2.05, 2.93], [-1.31, -1.4, 1.85], [-1.87, -0.43, 1.01], [-1.14, 0.15, -0.01], [0.19, -0.23, -0.23], [1.02, 0.43, -1.29], [1.62, 1.79, -0.92], [1.84, 2.41, -2.29], [0.77, 1.9, -3.11], [0.28, 0.75, -2.58], [-0.6, 0.13, -3.11], [0.76, -1.19, 0.61], [0.01, -1.76, 1.63], [-1.5, -2.35, 3.77], [-2.62, -2.95, 2.55], [-2.9, -1.38, 3.29], [-2.9, -0.13, 1.16], [-1.6, 0.87, -0.66], [1.83, -0.25, -1.58], [2.54, 1.71, -0.34], [0.89, 2.36, -0.35], [2.79, 2.1, -2.74], [1.77, 3.49, -2.3], [1.79, -1.49, 0.46], [0.47, -2.51, 2.27]]}